Computed tautomeric equilibria (gas phase, 298.15 K, ±1.5 kJ/mol):

tautomer A           tautomer B           ΔH (A to B) (kJ/mol)  ΔG (A to B) (kJ/mol)
O=[N+]([O-])C(CO)CO  [O-][N+](O)=C(CO)CO  56.1                  52.4